Calculated deprotonation enthalpies of CC(CN)CCCc1ccccc1 (gas phase, 298.15 K, from a machine-learned potential, ±0.6 kcal/mol)

ion formed	atom	deprotonation enthalpy (kcal/mol)
CC(C[NH-])CCCc1ccccc1	N	388.3